## Calculated conformers (gas phase, atoms numbered as in the SMILES, hydrogens last, ±0.004 eV)

### CS(=O)(=O)COCC[C@@H]1C[C@@H](CN)N1

conformer  shape                                                                                                                      ΔE (eV)
1          C1-S2-C5-O6 -61°; S2-C5-O6-C7 -88°; C5-O6-C7-C8 -172°; O6-C7-C8-C9 -76°; C7-C8-C9-C10 51°                                  0.000
2          C1-S2-C5-O6 57°; S2-C5-O6-C7 89°; C5-O6-C7-C8 79°; O6-C7-C8-C9 59°; C7-C8-C9-C10 169°                                      0.019
3          C1-S2-C5-O6 58°; S2-C5-O6-C7 88°; C5-O6-C7-C8 -176°; O6-C7-C8-C9 178°; C7-C8-C9-C10 -71°                                   0.020
4          C1-S2-C5-O6 55°; S2-C5-O6-C7 137°; C5-O6-C7-C8 -84°; O6-C7-C8-C9 -73°; C7-C8-C9-C10 174°; hydrogen bond N14-H···O4 2.29 Å  0.052

### CS(=O)(=O)COCC[C@@H]1C[C@H](CN)N1

conformer  shape                                                                                                                       ΔE (eV)
1          C1-S2-C5-O6 -60°; S2-C5-O6-C7 -95°; C5-O6-C7-C8 160°; O6-C7-C8-C9 -85°; C7-C8-C9-C10 171°; hydrogen bond N14-H···O4 2.28 Å  0.000
2          C1-S2-C5-O6 -59°; S2-C5-O6-C7 -91°; C5-O6-C7-C8 174°; O6-C7-C8-C9 171°; C7-C8-C9-C10 47°                                    0.074
3          C1-S2-C5-O6 59°; S2-C5-O6-C7 89°; C5-O6-C7-C8 80°; O6-C7-C8-C9 60°; C7-C8-C9-C10 166°                                       0.115
4          C1-S2-C5-O6 50°; S2-C5-O6-C7 162°; C5-O6-C7-C8 180°; O6-C7-C8-C9 83°; C7-C8-C9-C10 53°                                      0.118
5          C1-S2-C5-O6 -56°; S2-C5-O6-C7 110°; C5-O6-C7-C8 -175°; O6-C7-C8-C9 180°; C7-C8-C9-C10 -70°                                  0.207

### CNS(=O)(=O)c1nc(S(C)(=O)=O)n(CC=O)n1

conformer  shape                                                                                             ΔE (eV)
1          C1-N2-S3-O4 -177°; N2-S3-C6-N7 -34°; N7-C8-S9-C10 69°; C8-N13-C14-C15 68°; N13-C14-C15-O16 -2°    0.000
2          C1-N2-S3-O4 -180°; N2-S3-C6-N7 157°; N7-C8-S9-C10 -63°; C8-N13-C14-C15 -69°; N13-C14-C15-O16 -1°  0.029
3          C1-N2-S3-O4 -47°; N2-S3-C6-N7 -153°; N7-C8-S9-C10 63°; C8-N13-C14-C15 69°; N13-C14-C15-O16 0°     0.030
4          C1-N2-S3-O4 45°; N2-S3-C6-N7 165°; N7-C8-S9-C10 65°; C8-N13-C14-C15 68°; N13-C14-C15-O16 -2°      0.039

### C=CCc1cccc(Br)c1

conformer  shape                               ΔE (eV)
1          C1-C2-C3-C4 0°; C2-C3-C4-C5 89°     0.000
2          C1-C2-C3-C4 117°; C2-C3-C4-C5 125°  0.003
3          C1-C2-C3-C4 120°; C2-C3-C4-C5 -55°  0.003

### O=C(Nc1ncccn1)c1ccnnc1

conformer  shape                                                     ΔE (eV)
1          O1-C2-N3-C4 154°; C2-N3-C4-N5 176°; O1-C2-C10-C11 -37°    0.000
2          O1-C2-N3-C4 -152°; C2-N3-C4-N5 180°; O1-C2-C10-C11 -134°  0.034
3          O1-C2-N3-C4 -1°; C2-N3-C4-N5 -19°; O1-C2-C10-C11 -18°     0.052
4          O1-C2-N3-C4 -2°; C2-N3-C4-N5 -19°; O1-C2-C10-C11 155°     0.075

### C#C[C@@H]1CCNCS1

conformer  shape                    ΔE (eV)
1          C2 on C3 equatorial      0.000
2          C2 on C3 equatorial      0.117
3          differs in other angles  0.227
4          differs in other angles  0.331